# Calculated geometry (gas phase, Å, at the energy minimum)

25
C9H8FN3O2S2
C 0.74 1.30 -1.51
N 1.44 -1.83 1.89
H 0.64 -2.42 1.75
H 2.71 1.74 1.59
C 0.38 0.38 -0.48
H -2.31 -0.09 1.65
C -2.67 -0.93 1.07
O -0.26 -0.16 2.75
C -1.22 -0.58 -2.02
C 0.08 1.25 -2.77
C -0.65 -0.57 -0.77
H 2.17 -2.18 2.48
N 2.35 2.42 -0.32
H -1.98 -1.32 -2.22
C 2.10 1.58 0.71
C 1.16 0.57 0.70
O 2.16 0.18 3.06
H -1.36 0.30 -4.01
H -3.17 -1.64 1.72
S -1.28 -1.82 0.33
N 1.68 2.28 -1.41
C -0.88 0.33 -3.04
S 1.07 -0.29 2.27
H -3.36 -0.61 0.29
F 0.44 2.12 -3.70
SMILES: CSc1ccc(F)c2nncc(S(N)(=O)=O)c12

22
C8H9FO2S2
H -1.92 1.61 1.34
H -0.69 -3.82 -0.52
H 0.64 2.27 -1.47
H -3.13 0.37 0.90
F 1.63 -3.67 0.60
H -2.07 -1.84 -1.15
C 0.60 -0.25 0.17
O 2.57 1.08 1.19
C -1.11 -1.71 -0.68
C 1.37 -1.34 0.52
C -2.61 1.26 0.58
S -1.70 0.93 -0.95
O 0.32 2.11 1.31
H -3.33 2.04 0.33
C 1.59 2.12 -0.97
C 0.88 -2.61 0.27
C -0.34 -2.82 -0.33
S 1.30 1.34 0.59
H 2.34 -1.20 0.99
H 2.27 1.49 -1.55
C -0.66 -0.41 -0.43
H 2.06 3.07 -0.73
SMILES: CSc1ccc(F)cc1S(C)(=O)=O

28
C10H14N2OS
S -0.32 -1.08 -3.46
H 2.65 0.06 3.67
C 1.66 -0.92 0.05
H -2.62 -1.10 -2.71
H -1.45 1.30 -2.88
C -1.93 -1.83 -3.12
H 1.12 1.53 3.77
H -0.55 1.58 0.67
C -1.53 1.21 -1.81
C 0.17 -0.60 -1.83
H 0.43 2.29 2.35
H -2.31 -2.18 -4.08
C 0.63 1.33 2.83
H 3.30 -0.55 2.16
H 2.48 -1.47 0.48
H 1.70 -2.08 -1.75
C 1.05 0.13 0.76
H -1.82 -2.67 -2.44
H 1.92 -1.36 2.91
H -3.57 2.06 0.20
N -2.58 1.78 -1.34
C -0.47 0.45 -1.13
H -0.33 0.84 3.03
C 2.38 -0.39 2.72
C 1.22 -1.27 -1.22
C -0.03 0.78 0.15
O -2.72 1.63 0.05
N 1.51 0.52 2.01
SMILES: CSc1ccc(N(C)C)cc1/C=N\O

43
C16H23NO2S
H -2.02 -3.06 -2.27
C 3.86 0.63 0.13
H 7.13 1.56 -1.36
C -1.00 0.92 1.39
H -0.16 -1.39 -1.80
H 5.79 0.74 -2.19
C -1.08 0.45 -1.00
H -2.78 -0.26 4.12
H -3.10 -2.94 0.24
C -2.49 -2.23 -0.31
C 1.82 0.12 1.31
H -0.32 -0.12 -3.03
C 3.19 0.24 1.29
H 3.58 1.22 -1.92
N -0.36 0.27 0.24
C -1.34 -0.01 2.55
C -2.56 -0.03 -1.00
S 5.62 0.73 0.22
H -2.75 -0.58 -3.17
H -2.47 1.42 3.70
C 6.05 1.42 -1.38
H 5.57 2.39 -1.53
H -1.93 1.37 1.04
H 1.17 1.05 -1.88
H 1.33 -0.20 2.22
H -1.44 -2.35 -0.01
H -3.60 -0.17 1.72
O -3.73 0.47 2.44
C -0.77 -0.55 -2.14
O -2.94 -0.92 0.04
C 1.72 0.80 -0.98
H 3.76 0.03 2.19
H -3.31 0.76 -1.04
C -2.27 -0.89 -2.25
C -2.65 -2.30 -1.82
H -0.52 -0.07 3.27
H -1.03 1.49 -1.36
C 1.04 0.40 0.17
C 3.11 0.91 -1.00
H -3.69 -2.51 -2.07
H -1.48 -1.02 2.16
H -0.36 1.74 1.75
C -2.60 0.42 3.29
SMILES: CSc1ccc(N(CCCO)[C@H]2C[C@H]3CCO[C@H]32)cc1

43
C16H23NO2S
C -0.34 1.56 -1.48
H 1.41 -0.59 1.52
C -1.85 2.37 0.69
C 0.42 -2.28 -2.49
H 1.75 -0.64 -1.22
H 2.57 -2.04 3.20
H -1.28 -1.83 0.79
C 0.83 -1.00 4.07
C 0.65 -2.45 2.25
C 1.63 -1.47 -2.94
N -0.15 -0.70 -0.61
H -0.32 -2.80 2.60
C 0.71 -2.76 0.74
O 2.40 -0.99 -1.85
H -1.67 0.38 1.41
C -0.79 2.87 -1.40
H 0.33 -3.72 0.41
C -1.55 3.29 -0.31
H 2.29 -2.09 -3.54
H -1.84 6.81 -1.45
H 0.75 -3.09 -1.84
H 0.15 -1.26 4.87
O 0.02 -0.36 3.03
H -1.51 -2.03 -1.53
C 0.46 -1.02 1.86
H 1.55 -0.27 4.44
H 0.28 1.25 -2.31
H -2.43 2.68 1.55
H 1.68 -2.55 0.28
H 1.53 -3.09 4.19
H 1.30 -0.64 -3.57
C -0.64 -1.42 -1.81
H -0.52 3.55 -2.19
H -1.91 5.36 -2.46
C 1.54 -2.27 3.47
C -0.66 0.63 -0.48
H -0.99 -0.67 -2.51
H -0.42 5.76 -1.56
S -2.16 4.93 -0.10
C -1.42 1.05 0.61
H -0.04 -2.73 -3.37
C -0.25 -1.51 0.59
C -1.51 5.78 -1.54
SMILES: CSc1ccc(N(CCCO)[C@H]2C[C@H]3CCO[C@@H]32)cc1